Distorted molecules: calculated positions (Å) and forces (eV/Å, ±0.009); atoms in the order of the SMILES, hydrogens last

## CO/C(C)=N/CC(F)F

Energy above the relaxed shape: 4.79 eV

atom x y z Fx Fy Fz
C1 -1.47 -2.20 -0.77 -2.69 3.32 -5.80
O2 -1.38 -0.77 -1.54 2.27 -0.08 4.28
C3 -0.56 0.14 -0.65 -5.03 -2.01 -2.17
C4 -0.63 1.51 -1.24 3.18 0.26 1.26
N5 -0.23 -0.28 0.49 0.83 -1.74 -2.04
C6 0.62 0.51 1.20 -1.55 5.56 5.82
C7 2.09 0.31 1.29 0.30 -7.85 -2.47
F8 2.65 0.46 -0.01 -0.45 0.60 1.39
F9 2.77 0.95 2.17 0.55 1.92 1.02
H10 -2.09 -2.63 -1.59 0.66 -0.46 0.97
H11 -0.51 -2.51 -0.75 2.84 -1.36 0.54
H12 -2.02 -2.07 0.08 -0.93 0.27 2.36
H13 0.62 1.58 -1.18 -3.03 1.29 -0.92
H14 -1.16 2.34 -0.54 1.36 -2.07 -1.82
H15 -1.00 1.37 -2.28 0.32 0.72 0.83
H16 0.11 0.36 2.51 1.93 0.79 -3.59
H17 0.49 1.74 0.93 0.28 -2.98 0.94
H18 2.33 -1.02 1.51 -0.81 3.82 -0.60

## C=CC1CC1

Energy above the relaxed shape: 0.19 eV

atom x y z Fx Fy Fz
C1 1.39 0.40 1.31 1.49 -0.27 1.71
C2 0.45 1.01 0.63 -1.04 -0.64 -1.81
C3 -0.18 0.38 -0.61 0.54 3.39 0.38
C4 -1.42 -0.41 -0.47 -0.33 -0.78 1.44
C5 -0.10 -1.02 -0.89 -0.49 -1.62 -1.09
H6 1.78 0.89 2.22 -0.09 -0.33 -0.48
H7 1.83 -0.56 1.07 -0.33 0.35 -0.07
H8 0.10 1.98 0.93 -0.17 0.15 0.00
H9 -0.20 1.07 -1.46 0.17 -0.46 0.38
H10 -2.21 -0.28 -1.18 -0.02 -0.11 -0.01
H11 -1.70 -0.65 0.58 -0.03 0.26 -1.01
H12 -0.03 -1.37 -1.92 0.13 0.22 0.26
H13 0.37 -1.68 -0.19 0.18 -0.16 0.31

## COC(=O)C/N=C/[N+](=O)[O-]

Energy above the relaxed shape: 8.78 eV

atom x y z Fx Fy Fz
C1 -2.23 -2.14 -0.71 1.39 -4.30 2.51
O2 -1.63 -1.19 0.27 -17.16 -12.49 4.37
C3 -0.74 -0.60 0.03 20.08 14.97 -10.44
O4 -0.06 -0.43 -1.20 -3.66 -1.89 5.91
C5 -0.36 0.44 1.12 8.63 -8.66 -1.08
N6 1.18 1.02 1.01 -12.52 -16.40 24.98
C7 1.56 1.51 0.18 4.78 14.08 -27.90
N8 2.95 1.90 -0.08 0.19 2.19 0.33
O9 3.62 1.51 0.87 1.72 0.94 -1.75
O10 3.14 2.74 -1.05 0.37 -2.68 2.81
H11 -2.44 -1.56 -1.52 -1.04 1.47 -2.31
H12 -1.37 -2.87 -0.99 -1.52 1.35 0.46
H13 -3.11 -2.80 -0.24 2.07 2.24 -0.81
H14 -0.55 -0.10 2.01 0.66 -0.06 1.43
H15 -0.80 1.22 1.13 -6.35 9.56 -0.52
H16 0.83 1.79 -0.83 2.36 -0.33 2.01

## C=C[C@@H]1O[C@H]1[S@](C)=O

Energy above the relaxed shape: 0.81 eV

atom x y z Fx Fy Fz
C1 -0.84 2.79 -0.73 -1.05 -4.40 2.02
C2 -0.08 1.88 -1.35 -2.40 -1.94 1.07
C3 -0.27 0.39 -1.15 1.18 0.65 -1.07
O4 -1.07 0.02 -0.08 -1.54 -0.39 1.17
C5 0.29 -0.22 0.08 0.11 -0.80 -1.22
S6 0.85 -1.90 0.02 -3.07 -1.06 -0.84
C7 0.25 -2.31 1.64 -1.61 0.63 1.33
O8 2.28 -1.93 0.06 2.89 0.33 0.14
H9 -0.75 3.75 -0.99 0.22 3.85 -0.77
H10 -1.58 2.48 0.08 1.24 0.55 -1.25
H11 0.47 2.13 -2.18 1.58 0.74 -1.63
H12 -0.38 -0.32 -2.02 0.25 1.10 0.67
H13 0.82 0.33 0.78 0.79 1.33 1.18
H14 0.81 -1.65 2.40 -0.91 -1.24 -0.95
H15 -0.89 -2.12 1.64 1.75 0.14 0.07
H16 0.31 -3.39 1.80 0.58 0.52 0.08

## O=c1cc(-c2ccc(Cl)cc2)cc[nH]1

Energy above the relaxed shape: 2.07 eV

atom x y z Fx Fy Fz
O1 -2.26 2.95 -1.91 -1.45 2.40 -1.40
C2 -2.16 1.91 -1.33 1.62 -0.93 0.57
C3 -0.90 1.49 -0.88 1.37 -5.39 2.31
C4 -0.60 0.21 -0.26 -7.04 4.12 -2.17
C5 0.63 -0.12 0.21 4.37 -4.00 3.07
C6 0.77 -0.96 1.43 -0.39 2.21 -2.13
C7 2.06 -1.28 1.81 1.01 -2.13 2.42
C8 3.25 -1.05 1.10 -4.03 2.95 -2.94
Cl9 4.74 -1.44 1.58 2.43 -0.92 1.09
C10 3.08 -0.25 -0.13 0.44 -2.85 3.41
C11 1.84 0.06 -0.53 -2.39 2.20 -0.94
C12 -1.85 -0.57 0.00 4.43 -4.12 1.55
C13 -3.01 -0.24 -0.50 -1.62 2.07 -0.09
N14 -3.13 1.03 -1.07 -3.23 -1.62 -0.18
H15 -0.09 2.10 -1.02 1.97 2.00 -0.52
H16 -0.12 -1.18 2.06 0.99 0.14 -0.55
H17 2.18 -1.86 2.78 -0.15 0.82 -1.29
H18 3.92 -0.07 -0.71 1.24 0.47 -0.97
H19 1.73 0.67 -1.44 0.04 -0.45 0.19
H20 -1.70 -1.65 0.46 -0.49 2.49 -0.94
H21 -3.96 -0.76 -0.32 0.60 0.08 -0.29
H22 -4.07 1.23 -1.37 0.27 0.46 -0.20

## CC(=O)Oc1ccc(-c2ccncc2)o1

Energy above the relaxed shape: 2.37 eV

atom x y z Fx Fy Fz
C1 1.88 -4.02 -2.15 1.78 -0.77 0.48
C2 0.80 -3.49 -1.35 -3.85 -0.32 1.32
O3 -0.20 -4.07 -0.97 1.22 0.04 -0.42
O4 0.91 -2.16 -1.06 2.36 -0.56 -1.35
C5 0.01 -1.49 -0.41 -3.21 3.43 2.41
C6 -1.27 -1.68 0.22 3.90 1.14 -1.78
C7 -1.67 -0.46 0.76 4.32 2.53 -1.36
C8 -0.58 0.53 0.49 -2.14 -9.45 -2.06
C9 -0.34 1.81 0.72 -5.05 3.09 3.87
C10 0.71 2.49 0.36 5.09 3.17 -2.72
C11 0.79 3.88 0.61 3.61 0.28 0.10
N12 -0.03 4.59 1.38 1.80 0.97 -1.77
C13 -1.09 3.95 1.70 -5.00 -3.40 2.05
C14 -1.36 2.50 1.47 1.69 4.00 -0.21
O15 0.40 -0.14 -0.29 -1.61 -1.72 1.05
H16 1.98 -3.49 -3.06 0.12 0.58 -0.77
H17 2.81 -3.93 -1.58 -0.03 0.19 -0.24
H18 1.76 -5.08 -2.35 -0.44 0.00 0.05
H19 -1.71 -2.60 0.16 -1.24 -1.72 0.21
H20 -2.56 -0.30 1.26 -1.41 0.50 0.92
H21 1.55 1.99 -0.24 -1.32 0.89 0.95
H22 1.78 4.46 0.33 -2.07 -1.37 0.27
H23 -1.91 4.55 2.25 1.35 -1.08 -0.76
H24 -2.29 2.13 1.86 0.14 -0.41 -0.25